Bond dissociation enthalpies, computed (gas phase, 298.15 K, ±0.5 kcal/mol)

**CS(=O)(=O)c1nccs1**

bond	radicals formed	bond dissociation enthalpy (kcal/mol)
C-H	CS(=O)(=O)c1nc[c]s1 + hydrogen atom, [H]	119.0
C-H	CS(=O)(=O)c1n[c]cs1 + hydrogen atom, [H]	114.3
C-H	[CH2]S(=O)(=O)c1nccs1 + hydrogen atom, [H]	103.9
C-S	C[S](=O)=O + [c]1nccs1	76.9
C-S	methyl radical, [CH3] + O=[S](=O)c1nccs1	72.9

**CSC(=O)CCc1ccccc1**

bond	radicals formed	bond dissociation enthalpy (kcal/mol)
C-H	CSC(=O)CCc1cc[c]cc1 + hydrogen atom, [H]	112.9
C-H	CSC(=O)CCc1c[c]ccc1 + hydrogen atom, [H]	112.5
C-H	CSC(=O)CCc1[c]cccc1 + hydrogen atom, [H]	112.3
C-C	[CH2]CC(=O)SC + phenyl radical, [c]1ccccc1	103.6
C-H	[CH2]SC(=O)CCc1ccccc1 + hydrogen atom, [H]	95.6
C-H	CSC(=O)[CH]Cc1ccccc1 + hydrogen atom, [H]	92.8
C-H	CSC(=O)C[CH]c1ccccc1 + hydrogen atom, [H]	89.2
C-C	CS[C]=O + [CH2]Cc1ccccc1	84.1
C-S	methyl radical, [CH3] + O=C([S])CCc1ccccc1	77.9
C-S	C[S] + O=[C]CCc1ccccc1	75.5
C-C	[CH2]C(=O)SC + benzyl radical, [CH2]c1ccccc1	73.3

**NCC1CC(F)C(=O)O1**

bond	radicals formed	bond dissociation enthalpy (kcal/mol)
C-F	NCC1C[CH]C(=O)O1 + fluorine atom, [F]	103.6
N-H	[NH]CC1CC(F)C(=O)O1 + hydrogen atom, [H]	101.7
C-H	NCC1[CH]C(F)C(=O)O1 + hydrogen atom, [H]	100.5
C-H	NC[C]1CC(F)C(=O)O1 + hydrogen atom, [H]	98.2
C-H	NCC1C[C](F)C(=O)O1 + hydrogen atom, [H]	93.1
C-H	N[CH]C1CC(F)C(=O)O1 + hydrogen atom, [H]	92.5
C-N	amino radical, [NH2] + [CH2]C1CC(F)C(=O)O1	88.7
C-C	[CH2]N + O=C1O[CH]CC1F	84.6

**ONCC1(CC(c2ncon2)C(O)F)CNCCOC1**

bond	radicals formed	bond dissociation enthalpy (kcal/mol)
C-H	ONCC1(CC(c2n[c]on2)C(O)F)CNCCOC1 + hydrogen atom, [H]	118.6
C-F	O[CH]C(CC1(CNO)CNCCOC1)c1ncon1 + fluorine atom, [F]	117.1
C-C	ONCC1(C[CH]C(O)F)CNCCOC1 + [c]1ncon1	108.2
C-O	ONCC1(CC([CH]F)c2ncon2)CNCCOC1 + hydroxyl radical, [OH]	106.5
O-H	[O]C(F)C(CC1(CNO)CNCCOC1)c1ncon1 + hydrogen atom, [H]	106.2
C-H	ONCC1(CC([C](O)F)c2ncon2)CNCCOC1 + hydrogen atom, [H]	100.3
C-H	ONCC1(CC(c2ncon2)C(O)F)[CH]OCCNC1 + hydrogen atom, [H]	98.0
C-H	ONCC1([CH]C(c2ncon2)C(O)F)CNCCOC1 + hydrogen atom, [H]	97.7
N-H	ONCC1(CC(c2ncon2)C(O)F)C[N]CCOC1 + hydrogen atom, [H]	96.0
C-H	ONCC1(CC(c2ncon2)C(O)F)CNC[CH]OC1 + hydrogen atom, [H]	95.0
C-H	ON[CH]C1(CC(c2ncon2)C(O)F)CNCCOC1 + hydrogen atom, [H]	94.4
C-H	ONCC1(CC(c2ncon2)C(O)F)CN[CH]COC1 + hydrogen atom, [H]	93.3
C-H	ONCC1(CC(c2ncon2)C(O)F)[CH]NCCOC1 + hydrogen atom, [H]	93.1
C-H	ONCC1(C[C](c2ncon2)C(O)F)CNCCOC1 + hydrogen atom, [H]	88.9
C-C	ONC[C]1CNCCOC1 + [CH2]C(c1ncon1)C(O)F	82.3
C-C	[CH2]C1(CNO)CNCCOC1 + OC(F)[CH]c1ncon1	81.9
C-C	ONCC1(C[CH]c2ncon2)CNCCOC1 + O[CH]F	81.1
N-H	O[N]CC1(CC(c2ncon2)C(O)F)CNCCOC1 + hydrogen atom, [H]	79.8
C-C	[CH2]NO + OC(F)C(C[C]1CNCCOC1)c1ncon1	77.8
O-H	[O]NCC1(CC(c2ncon2)C(O)F)CNCCOC1 + hydrogen atom, [H]	73.0
C-N	[NH]O + [CH2]C1(CC(c2ncon2)C(O)F)CNCCOC1	69.4
N-O	hydroxyl radical, [OH] + [NH]CC1(CC(c2ncon2)C(O)F)CNCCOC1	60.5